**Reaction energies, calculated (isolated molecules, 298.15 K, from a machine-learned potential, ±0.03 eV)**

reaction	type	ΔH (eV)
Oc1cc(S)n[nH]1 + ClCl -> Oc1[nH]nc(S)c1Cl + Cl	chlorination of the aromatic ring	-1.150
Oc1cc(S)n[nH]1 + O[N+](=O)[O-] -> O=[N+]([O-])c1c(S)n[nH]c1O + O	nitration of the aromatic ring with nitric acid	-1.507
C#Cc1cncc(C)c1 + C -> C#C + Cc1cncc(C)c1	exchange of groups with methane	0.330
C#Cc1cncc(C)c1 + ClCl -> C#Cc1cncc(C)c1Cl + Cl	chlorination of the aromatic ring	-1.270
C=Cc1cncc(C)c1 + ClCl -> C=Cc1cncc(CCl)c1 + Cl	chlorination of a saturated carbon	-1.153
C=Cc1cncc(C)c1 + O -> Cc1cncc(C(C)O)c1	addition of water to the C=C bond	-0.424
C=Cc1cncc(S)c1 + C -> C=C + Cc1cncc(S)c1	exchange of groups with methane	0.285
C=Cc1cncc(S)c1 + Br -> CC(Br)c1cncc(S)c1	addition of hydrogen bromide to the C=C bond	-0.698
CCc1cncc(C)c1 + ClCl -> CCc1cncc(C)c1Cl + Cl	chlorination of the aromatic ring	-1.341
CCc1cncc(C)c1 + ClCl -> Cc1cncc(CCCl)c1 + Cl	chlorination of a saturated carbon	-1.236
CCc1cncc(N)c1 + O[N+](=O)[O-] -> CCc1cnc([N+](=O)[O-])c(N)c1 + O	nitration of the aromatic ring with nitric acid	-1.369
CCc1cncc(N)c1 + C -> CC + Cc1cncc(N)c1	exchange of groups with methane	0.114
COc1cncc(O)c1 + O[N+](=O)[O-] -> COc1cc(O)cnc1[N+](=O)[O-] + O	nitration of the aromatic ring with nitric acid	-1.083
COc1cncc(O)c1 + ClCl -> COc1cnc(Cl)c(O)c1 + Cl	chlorination of the aromatic ring	-1.407
CSc1cncc(F)c1 + ClCl -> CSc1cnc(Cl)c(F)c1 + Cl	chlorination of the aromatic ring	-1.230
CSc1cncc(F)c1 + O[N+](=O)[O-] -> CSc1cnc([N+](=O)[O-])c(F)c1 + O	nitration of the aromatic ring with nitric acid	-1.001
CSc1cncc(O)c1 + ClCl -> Oc1cncc(SCCl)c1 + Cl	chlorination of a saturated carbon	-1.133
CSc1cncc(O)c1 + OO -> CS(=O)c1cncc(O)c1 + O	oxidation of the sulfur atom with hydrogen peroxide	-2.170
Cc1cncc(Br)c1 + ClCl -> Cc1cnc(Cl)c(Br)c1 + Cl	chlorination of the aromatic ring	-1.243
Cc1cncc(Br)c1 + ClCl -> ClCc1cncc(Br)c1 + Cl	chlorination of a saturated carbon	-1.129
Cc1cncc(CN)c1 + O[N+](=O)[O-] -> Cc1cc(CN)cnc1[N+](=O)[O-] + O	nitration of the aromatic ring with nitric acid	-1.234
Cc1cncc(CN)c1 + ClCl -> Cc1cnc(Cl)c(CN)c1 + Cl	chlorination of the aromatic ring	-1.370
Cc1cncc(CO)c1 + ClCl -> Cc1cncc(C(O)Cl)c1 + Cl	chlorination of a saturated carbon	-1.421
Cc1cncc(CO)c1 + O[N+](=O)[O-] -> Cc1cncc(CO)c1[N+](=O)[O-] + O	nitration of the aromatic ring with nitric acid	-1.193